Calculated reaction thermochemistry (gas phase, 298.15 K, ±0.6 kcal/mol)

reaction: reaction enthalpy (kcal/mol) | ΔG (kcal/mol) | log10 K
O=C(O)c1nc([N+](=O)[O-])cs1 + methylamine (CN) = CNC(=O)c1nc([N+](=O)[O-])cs1 + water (O): -12.7 | -12.4 | 9.1
O=C(O)c1nc([N+](=O)[O-])cs1 + 3 hydrogen ([H][H]) = Nc1csc(C(=O)O)n1 + 2 water (O): -117.1 | -113.8 | 83.4
O=C(O)c1nc([N+](=O)[O-])cs1 = O=[N+]([O-])c1cscn1 + carbon dioxide (O=C=O): -7.1 | -17.9 | 13.1
O=C(O)c1nc([N+](=O)[O-])cs1 + methanol (CO) = COC(=O)c1nc([N+](=O)[O-])cs1 + water (O): -4.5 | -3.6 | 2.7
O=Cc1csc(C(=O)O)n1 + hydrogen ([H][H]) = O=C(O)c1nc(CO)cs1: -17.0 | -8.7 | 6.4
O=Cc1csc(C(=O)O)n1 + hydrogen cyanide (C#N) = N#CC(O)c1csc(C(=O)O)n1: -9.5 | 1.4 | -1.0
O=Cc1csc(C(=O)O)n1 + hydroxylamine (NO) = O=C(O)c1nc(C=NO)cs1 + water (O): -13.8 | -12.6 | 9.2
O=Cc1csc(C(=O)O)n1 + nitric acid (O[N+](=O)[O-]) = O=Cc1nc(C(=O)O)sc1[N+](=O)[O-] + water (O): -16.1 | -15.1 | 11.1
O=Cc1csc(C2CC2)n1 + hydrogen ([H][H]) = CC(C)c1nc(C=O)cs1: -36.3 | -28.4 | 20.8
O=Cc1csc(C2CC2)n1 + chlorine (ClCl) = O=Cc1csc(C2CC2Cl)n1 + hydrogen chloride (Cl): -27.5 | -27.0 | 19.8
O=Cc1csc(C2CC2)n1 + chlorine (ClCl) = O=Cc1nc(C2CC2)sc1Cl + hydrogen chloride (Cl): -22.5 | -22.0 | 16.1
O=Cc1csc(C2CC2)n1 + methane (C) = formaldehyde (C=O) + Cc1csc(C2CC2)n1: 10.5 | 9.0 | -6.6
O=Cc1csc(C=O)n1 + hydrogen cyanide (C#N) = N#CC(O)c1nc(C=O)cs1: -9.0 | 1.9 | -1.4
O=Cc1csc(C=O)n1 + methanol (CO) = COC(O)c1csc(C=O)n1: -9.9 | 2.7 | -2.0
O=Cc1csc(C=O)n1 + nitric acid (O[N+](=O)[O-]) = O=Cc1nc(C=O)c([N+](=O)[O-])s1 + water (O): -15.7 | -14.8 | 10.9
O=Cc1csc(C=O)n1 + water (O) = O=Cc1csc(C(O)O)n1: -5.1 | 6.0 | -4.4
O=Cc1csc(CO)n1 + methylamine (CN) = CN=Cc1csc(CO)n1 + water (O): -6.4 | -5.2 | 3.8
O=Cc1csc(CO)n1 + chlorine (ClCl) = O=Cc1csc(C(O)Cl)n1 + hydrogen chloride (Cl): -31.7 | -30.7 | 22.5
O=Cc1csc(CO)n1 = O=Cc1csc(C=O)n1 + hydrogen ([H][H]): 17.0 | 8.7 | -6.3
O=Cc1csc(CO)n1 + methanol (CO) = COC(O)c1csc(CO)n1: -9.4 | 3.1 | -2.3
O=Cc1csc(Cl)n1 + nitric acid (O[N+](=O)[O-]) = O=Cc1nc(Cl)sc1[N+](=O)[O-] + water (O): -16.7 | -15.7 | 11.5
O=Cc1csc(Cl)n1 + methanol (CO) = COC(O)c1csc(Cl)n1: -9.8 | 2.9 | -2.1
O=Cc1csc(Cl)n1 + chlorine (ClCl) = O=Cc1nc(Cl)sc1Cl + hydrogen chloride (Cl): -22.2 | -21.8 | 16.0
O=Cc1csc(Cl)n1 + hydrogen ([H][H]) = OCc1csc(Cl)n1: -16.6 | -8.3 | 6.1